**Bond strengths (computed, isolated molecules, 298.15 K, from a machine-learned potential, ±0.6 kcal/mol)**

N#Cc1cncnn1:

bond: radicals formed | bond dissociation enthalpy (kcal/mol)
- C-H: N#Cc1[c]ncnn1 + hydrogen atom, [H] | 106.7
- C-H: N#Cc1cn[c]nn1 + hydrogen atom, [H] | 111.6
- C-C: [C]#N + [c]1cncnn1 | 124.1

N#Cc1cnnc(C#CC(C(=O)O)C(=O)c2ccc(S)nc2)n1:

- C-C: N#Cc1cnnc(C#C[CH]C(=O)O)n1 + O=[C]c1ccc(S)nc1 | 64.2
- C-C: N#Cc1cnnc(C#C[CH]C(=O)c2ccc(S)nc2)n1 + O=[C]O | 70.7
- C-H: N#Cc1cnnc(C#C[C](C(=O)O)C(=O)c2ccc(S)nc2)n1 + hydrogen atom, [H] | 83.2
- C-S: N#Cc1cnnc(C#CC(C(=O)O)C(=O)c2cc[c]nc2)n1 + sulfanyl radical, [SH] | 85.8
- S-H: N#Cc1cnnc(C#CC(C(=O)O)C(=O)c2ccc([S])nc2)n1 + hydrogen atom, [H] | 88.2
- C-C: N#Cc1cnnc(C#CC([C]=O)C(=O)O)n1 + Sc1cc[c]cn1 | 101.9
- C-H: N#Cc1cnnc(C#CC(C(=O)O)C(=O)c2[c]nc(S)cc2)n1 + hydrogen atom, [H] | 106.6
- C-O: N#Cc1cnnc(C#CC([C]=O)C(=O)c2ccc(S)nc2)n1 + hydroxyl radical, [OH] | 109.2
- O-H: N#Cc1cnnc(C#CC(C([O])=O)C(=O)c2ccc(S)nc2)n1 + hydrogen atom, [H] | 110.8
- C-H: N#Cc1[c]nnc(C#CC(C(=O)O)C(=O)c2ccc(S)nc2)n1 + hydrogen atom, [H] | 111.2
- C-H: N#Cc1cnnc(C#CC(C(=O)O)C(=O)c2[c]cc(S)nc2)n1 + hydrogen atom, [H] | 111.7
- C-C: [C]#Cc1nncc(C#N)n1 + O=C(O)[CH]C(=O)c1ccc(S)nc1 | 112.7
- C-H: N#Cc1cnnc(C#CC(C(=O)O)C(=O)c2c[c]c(S)nc2)n1 + hydrogen atom, [H] | 113.9
- C-C: [C]#N + O=C(O)C(C#Cc1n[c]cnn1)C(=O)c1ccc(S)nc1 | 119.4
- C-C: N#Cc1cnn[c]n1 + [C]#CC(C(=O)O)C(=O)c1ccc(S)nc1 | 136.1

N#Cc1cnnc(C=CC2CCc3n[nH]nc3C2)n1:

- C-H: N#Cc1cnnc(C=C[C]2CCc3n[nH]nc3C2)n1 + hydrogen atom, [H] | 79.7
- C-H: N#Cc1cnnc(C=CC2C[CH]c3n[nH]nc3C2)n1 + hydrogen atom, [H] | 89.7
- C-H: N#Cc1cnnc(C=CC2[CH]c3n[nH]nc3CC2)n1 + hydrogen atom, [H] | 90.7
- C-H: N#Cc1cnnc(C=CC2[CH]Cc3n[nH]nc3C2)n1 + hydrogen atom, [H] | 99.9
- C-C: [CH]=Cc1nncc(C#N)n1 + [CH]1CCc2n[nH]nc2C1 | 103.2
- N-H: N#Cc1cnnc(C=CC2CCC3=N[N]N=C3C2)n1 + hydrogen atom, [H] | 106.5
- C-H: N#Cc1cnnc([C]=CC2CCc3n[nH]nc3C2)n1 + hydrogen atom, [H] | 109.8
- C-H: N#Cc1cnnc(C=[C]C2CCc3n[nH]nc3C2)n1 + hydrogen atom, [H] | 109.9
- C-H: N#Cc1[c]nnc(C=CC2CCc3n[nH]nc3C2)n1 + hydrogen atom, [H] | 110.9
- C-C: N#Cc1cnn[c]n1 + [CH]=CC1CCc2n[nH]nc2C1 | 119.7
- C-C: [C]#N + [c]1cnnc(C=CC2CCc3n[nH]nc3C2)n1 | 120.1

N#Cc1cnnc(C=O)c1:

- C-C: N#Cc1c[c]nnc1 + formyl radical, [CH]=O | 94.4
- C-H: N#Cc1cnnc([C]=O)c1 + hydrogen atom, [H] | 94.6
- C-H: N#Cc1[c]nnc(C=O)c1 + hydrogen atom, [H] | 111.0
- C-H: N#Cc1[c]c(C=O)nnc1 + hydrogen atom, [H] | 115.6
- C-C: [C]#N + O=Cc1c[c]cnn1 | 127.9

N#Cc1cnnc(NS(=O)(=O)c2nnns2)c1:

- N-S: N#Cc1cnnc([NH])c1 + O=[S](=O)c1nnns1 | 68.6
- C-S: N#Cc1cnnc(N[S](=O)=O)c1 + [c]1nnns1 | 80.2
- N-H: N#Cc1cnnc([N]S(=O)(=O)c2nnns2)c1 + hydrogen atom, [H] | 102.9
- C-N: N#Cc1c[c]nnc1 + [NH]S(=O)(=O)c1nnns1 | 106.3
- C-H: N#Cc1[c]nnc(NS(=O)(=O)c2nnns2)c1 + hydrogen atom, [H] | 111.7
- C-H: N#Cc1[c]c(NS(=O)(=O)c2nnns2)nnc1 + hydrogen atom, [H] | 115.1
- C-C: [C]#N + O=S(=O)(Nc1c[c]cnn1)c1nnns1 | 128.6

N#Cc1cnncc1B(O)O:

- C-H: N#Cc1cnn[c]c1B(O)O + hydrogen atom, [H] | 109.9
- C-H: N#Cc1[c]nncc1B(O)O + hydrogen atom, [H] | 110.0
- O-H: N#Cc1cnncc1B([O])O + hydrogen atom, [H] | 114.4
- C-B: N#Cc1[c]cnnc1 + O[B]O | 115.9
- C-C: [C]#N + OB(O)c1[c]cnnc1 | 128.0
- B-O: N#Cc1cnncc1[B]O + hydroxyl radical, [OH] | 147.3